Heats of reaction, computed (isolated molecules, 298.15 K, machine-learned potential, ±0.8 kcal/mol)

reaction: type | ΔH (kcal/mol)
- CC(=O)C1(Cl)CCC(=O)N1 + hydrogen chloride, Cl = CC(=O)C1CCC(=O)N1 + chlorine, ClCl: reverse of the chlorination of a saturated carbon | 32.7
- CC(=O)C1CC(Cl)C(=O)N1 + hydrogen chloride, Cl = CC(=O)C1CCC(=O)N1 + chlorine, ClCl: reverse of the chlorination of a saturated carbon | 27.2
- CN=C(C)C1CCC(=O)N1 + water, O = CC(=O)C1CCC(=O)N1 + methylamine, CN: reverse of the imine formation with methylamine | 1.7
- COC(C)(O)C1CCC(=O)N1 = CC(=O)C1CCC(=O)N1 + methanol, CO: reverse of the addition of methanol to the carbonyl group | 10.2
- CC1CCC(=O)N1 + acetaldehyde, CC=O = CC(=O)C1CCC(=O)N1 + methane, C: reverse of the exchange of groups with methane | -7.2
- CC(O)(C#N)C1CCC(=O)N1 = CC(=O)C1CCC(=O)N1 + hydrogen cyanide, C#N: reverse of the addition of hydrogen cyanide to the carbonyl group | 12.9
- CC(=NO)C1CCC(=O)N1 + water, O = CC(=O)C1CCC(=O)N1 + hydroxylamine, NO: reverse of the oxime formation | 11.9
- CC(O)C1CCC(=O)N1 = CC(=O)C1CCC(=O)N1 + hydrogen, [H][H]: reverse of the hydrogenation of the C=O bond | 16.5
- CC(=O)Nc1[nH]c(C(C)C)cc1[N+](=O)[O-] + water, O = CC(=O)Nc1ccc(C(C)C)[nH]1 + nitric acid, O[N+](=O)[O-]: reverse of the nitration of the aromatic ring with nitric acid | 38.2
- CC(=O)Nc1[nH]c(C(C)C)cc1Cl + hydrogen chloride, Cl = CC(=O)Nc1ccc(C(C)C)[nH]1 + chlorine, ClCl: reverse of the chlorination of the aromatic ring | 28.9
- CC(C)c1ccc(NC(=O)CCl)[nH]1 + hydrogen chloride, Cl = CC(=O)Nc1ccc(C(C)C)[nH]1 + chlorine, ClCl: reverse of the chlorination of a saturated carbon | 26.8
- ethane, CC + CC(C)c1ccc(NC=O)[nH]1 = CC(=O)Nc1ccc(C(C)C)[nH]1 + methane, C: reverse of the exchange of groups with methane | -9.0
- CC(=O)Nc1cc([N+](=O)[O-])c(C(C)C)[nH]1 + water, O = CC(=O)Nc1ccc(C(C)C)[nH]1 + nitric acid, O[N+](=O)[O-]: reverse of the nitration of the aromatic ring with nitric acid | 32.8
- ethane, CC + CCc1ccc(NC(C)=O)[nH]1 = CC(=O)Nc1ccc(C(C)C)[nH]1 + methane, C: reverse of the exchange of groups with methane | -4.1
- CC(=O)Nc1cc(Cl)c(C(C)C)[nH]1 + hydrogen chloride, Cl = CC(=O)Nc1ccc(C(C)C)[nH]1 + chlorine, ClCl: reverse of the chlorination of the aromatic ring | 28.3
- CC(=O)Nc1ccc(C(C)CCl)[nH]1 + hydrogen chloride, Cl = CC(=O)Nc1ccc(C(C)C)[nH]1 + chlorine, ClCl: reverse of the chlorination of a saturated carbon | 29.0
- CN(C)C1(Cl)CN1c1ccc([N+](=O)[O-])cc1 + hydrogen chloride, Cl = CN(C)C1CN1c1ccc([N+](=O)[O-])cc1 + chlorine, ClCl: reverse of the chlorination of a saturated carbon | 32.1
- CN(C)C1CN1c1ccc([N+](=O)[O-])c(Cl)c1 + hydrogen chloride, Cl = CN(C)C1CN1c1ccc([N+](=O)[O-])cc1 + chlorine, ClCl: reverse of the chlorination of the aromatic ring | 22.1
- CN(C)C1CN1c1ccc([N+](=O)[O-])c([N+](=O)[O-])c1 + water, O = CN(C)C1CN1c1ccc([N+](=O)[O-])cc1 + nitric acid, O[N+](=O)[O-]: reverse of the nitration of the aromatic ring with nitric acid | 19.4
- CN(C)C1CN1c1ccc([N+](=O)[O-])cc1[N+](=O)[O-] + water, O = CN(C)C1CN1c1ccc([N+](=O)[O-])cc1 + nitric acid, O[N+](=O)[O-]: reverse of the nitration of the aromatic ring with nitric acid | 23.8
- CN(C)C1C(Cl)N1c1ccc([N+](=O)[O-])cc1 + hydrogen chloride, Cl = CN(C)C1CN1c1ccc([N+](=O)[O-])cc1 + chlorine, ClCl: reverse of the chlorination of a saturated carbon | 28.3
- CN(C)C1CN1c1ccc(N)cc1 + 2 water, O = CN(C)C1CN1c1ccc([N+](=O)[O-])cc1 + 3 hydrogen, [H][H]: reverse of the reduction of the nitro group with hydrogen | 106.8
- CN(C)C1CN1c1ccc([N+](=O)[O-])cc1Cl + hydrogen chloride, Cl = CN(C)C1CN1c1ccc([N+](=O)[O-])cc1 + chlorine, ClCl: reverse of the chlorination of the aromatic ring | 27.4
- CC#CCC(C)N + FCF = CC#CCC(N)C(F)F + methane, C: reverse of the exchange of groups with methane | -9.0
- CC#CC(Cl)C(N)C(F)F + hydrogen chloride, Cl = CC#CCC(N)C(F)F + chlorine, ClCl: reverse of the chlorination of a saturated carbon | 25.3
- CC=CCC(N)C(F)F = CC#CCC(N)C(F)F + hydrogen, [H][H]: reverse of the hydrogenation of the C#C bond to C=C | 38.7
- CC#CCC(N)C(F)(F)Cl + hydrogen chloride, Cl = CC#CCC(N)C(F)F + chlorine, ClCl: reverse of the chlorination of a saturated carbon | 28.9
- propyne, C#CC + CCC(N)C(F)F = CC#CCC(N)C(F)F + methane, C: reverse of the exchange of groups with methane | -6.7
- COC(=O)C(Cl)C(N)(O)C1CO1 + hydrogen chloride, Cl = COC(=O)CC(N)(O)C1CO1 + chlorine, ClCl: reverse of the chlorination of a saturated carbon | 23.8
- CCC(=O)OC + NC(O)C1CO1 = COC(=O)CC(N)(O)C1CO1 + methane, C: reverse of the exchange of groups with methane | -7.5
- CC(N)(O)C1CO1 + methyl acetate, COC(C)=O = COC(=O)CC(N)(O)C1CO1 + methane, C: reverse of the exchange of groups with methane | -2.2
- methanol, CO + NC(O)(CC(=O)O)C1CO1 = COC(=O)CC(N)(O)C1CO1 + water, O: reverse of the hydrolysis of the C(=O)-O bond | -5.3
- COC(=O)CC(N)=C1CO1 + water, O = COC(=O)CC(N)(O)C1CO1: reverse of the loss of water | -24.8
- COC(=O)CC(N)(O)C1OC1Cl + hydrogen chloride, Cl = COC(=O)CC(N)(O)C1CO1 + chlorine, ClCl: reverse of the chlorination of a saturated carbon | 29.0
- COC(=O)C=C(N)C1CO1 + water, O = COC(=O)CC(N)(O)C1CO1: reverse of the loss of water | -3.5
- COC(=O)CC(N)(O)C(O)CO = COC(=O)CC(N)(O)C1CO1 + water, O: reverse of the opening of the epoxide with water | 21.8
- ethane, CC + Cc1ccc(C(C)C)cc1 = CCc1ccc(C(C)C)cc1 + methane, C: reverse of the exchange of groups with methane | -2.7
- CCc1ccc(C(C)C)c(Cl)c1 + hydrogen chloride, Cl = CCc1ccc(C(C)C)cc1 + chlorine, ClCl: reverse of the chlorination of the aromatic ring | 29.7
- CCc1ccc(C(C)C)cc1Cl + hydrogen chloride, Cl = CCc1ccc(C(C)C)cc1 + chlorine, ClCl: reverse of the chlorination of the aromatic ring | 30.4
- CCc1ccc(C(C)CCl)cc1 + hydrogen chloride, Cl = CCc1ccc(C(C)C)cc1 + chlorine, ClCl: reverse of the chlorination of a saturated carbon | 29.0
- CCc1ccc(C(C)C)c([N+](=O)[O-])c1 + water, O = CCc1ccc(C(C)C)cc1 + nitric acid, O[N+](=O)[O-]: reverse of the nitration of the aromatic ring with nitric acid | 28.3
- CCc1ccc(C(C)C)cc1[N+](=O)[O-] + water, O = CCc1ccc(C(C)C)cc1 + nitric acid, O[N+](=O)[O-]: reverse of the nitration of the aromatic ring with nitric acid | 29.2
- CCc1ccc(C(C)(C)Cl)cc1 + hydrogen chloride, Cl = CCc1ccc(C(C)C)cc1 + chlorine, ClCl: reverse of the chlorination of a saturated carbon | 31.3
- COC(=O)CC(=O)OC(OC(F)(F)F)C(C)O = C=CC(OC(=O)CC(=O)OC)OC(F)(F)F + water, O: reverse of the addition of water to the C=C bond | 14.2
- COC(=O)CC(=O)OC(CCCl)OC(F)(F)F = C=CC(OC(=O)CC(=O)OC)OC(F)(F)F + hydrogen chloride, Cl: reverse of the addition of hydrogen chloride to the C=C bond | 16.3
- CCC(OC(=O)CC(=O)OC)OC(F)(F)F = C=CC(OC(=O)CC(=O)OC)OC(F)(F)F + hydrogen, [H][H]: reverse of the hydrogenation of the C=C bond | 33.6
- COC(=O)CC(=O)OC(CCO)OC(F)(F)F = C=CC(OC(=O)CC(=O)OC)OC(F)(F)F + water, O: reverse of the addition of water to the C=C bond | 9.8
- C=CC(OC(=O)CC(=O)OCCl)OC(F)(F)F + hydrogen chloride, Cl = C=CC(OC(=O)CC(=O)OC)OC(F)(F)F + chlorine, ClCl: reverse of the chlorination of a saturated carbon | 26.7
- COC(=O)CC(=O)OC(OC(F)(F)F)C1CC=CCC1 = C=CC(OC(=O)CC(=O)OC)OC(F)(F)F + 1,3-butadiene, C=CC=C: reverse of the Diels-Alder reaction with 1,3-butadiene | 43.1
- COC(=O)CC(=O)OC(OC(F)(F)F)C(C)Cl = C=CC(OC(=O)CC(=O)OC)OC(F)(F)F + hydrogen chloride, Cl: reverse of the addition of hydrogen chloride to the C=C bond | 17.5
- COC(=O)CC(=O)OC(CCBr)OC(F)(F)F = C=CC(OC(=O)CC(=O)OC)OC(F)(F)F + hydrogen bromide, Br: reverse of the addition of hydrogen bromide to the C=C bond | 19.7
- C#CCCOCOCCC(C)=NC + water, O = C#CCCOCOCCC(C)=O + methylamine, CN: reverse of the imine formation with methylamine | -1.7
- C=CCCOCOCCC(C)=O = C#CCCOCOCCC(C)=O + hydrogen, [H][H]: reverse of the hydrogenation of the C#C bond to C=C | 39.3
- C#CCCOCOCCC(C)(O)O = C#CCCOCOCCC(C)=O + water, O: reverse of the hydration of the carbonyl group | 3.6
- C#CCCOCOCCC(C)(O)OC = C#CCCOCOCCC(C)=O + methanol, CO: reverse of the addition of methanol to the carbonyl group | 6.8
- C#CCCOCOCCC(C)(O)C#N = C#CCCOCOCCC(C)=O + hydrogen cyanide, C#N: reverse of the addition of hydrogen cyanide to the carbonyl group | 8.1
- propyne, C#CC + CCOCOCCC(C)=O = C#CCCOCOCCC(C)=O + methane, C: reverse of the exchange of groups with methane | -2.8
- C#CCCOCOC(Cl)CC(C)=O + hydrogen chloride, Cl = C#CCCOCOCCC(C)=O + chlorine, ClCl: reverse of the chlorination of a saturated carbon | 31.8
- C#CCCOCOCCC(C)O = C#CCCOCOCCC(C)=O + hydrogen, [H][H]: reverse of the hydrogenation of the C=O bond | 11.7
- propane, CCC + O=CC=CCBr = CCC(=O)C=CCBr + methane, C: reverse of the exchange of groups with methane | -9.0
- CCC(=O)C(Cl)CCBr = CCC(=O)C=CCBr + hydrogen chloride, Cl: reverse of the addition of hydrogen chloride to the C=C bond | 13.1
- CCC(=O)CC(O)CBr = CCC(=O)C=CCBr + water, O: reverse of the addition of water to the C=C bond | 12.6
- CCC(O)(C#N)C=CCBr = CCC(=O)C=CCBr + hydrogen cyanide, C#N: reverse of the addition of hydrogen cyanide to the carbonyl group | 9.2
- CC(Cl)C(=O)C=CCBr + hydrogen chloride, Cl = CCC(=O)C=CCBr + chlorine, ClCl: reverse of the chlorination of a saturated carbon | 28.0
- CCC(=O)C(O)CCBr = CCC(=O)C=CCBr + water, O: reverse of the addition of water to the C=C bond | 11.8
- CCC(C=CCBr)=NC + water, O = CCC(=O)C=CCBr + methylamine, CN: reverse of the imine formation with methylamine | 0.8
- CCC(=O)CCCBr = CCC(=O)C=CCBr + hydrogen, [H][H]: reverse of the hydrogenation of the C=C bond | 29.8
- O=C(O)CC(Br)Cc1ccc(F)cc1 = O=C(O)CC=Cc1ccc(F)cc1 + hydrogen bromide, Br: reverse of the addition of hydrogen bromide to the C=C bond | 15.6
- acetic acid, CC(=O)O + CC=Cc1ccc(F)cc1 = O=C(O)CC=Cc1ccc(F)cc1 + methane, C: reverse of the exchange of groups with methane | -1.4
- O=C(O)CCC(Cl)c1ccc(F)cc1 = O=C(O)CC=Cc1ccc(F)cc1 + hydrogen chloride, Cl: reverse of the addition of hydrogen chloride to the C=C bond | 13.9
- O=C(O)CCCc1ccc(F)cc1 = O=C(O)CC=Cc1ccc(F)cc1 + hydrogen, [H][H]: reverse of the hydrogenation of the C=C bond | 27.7
- O=C(O)CC=Cc1ccc(F)c(Cl)c1 + hydrogen chloride, Cl = O=C(O)CC=Cc1ccc(F)cc1 + chlorine, ClCl: reverse of the chlorination of the aromatic ring | 26.7
- CCC=Cc1ccc(F)cc1 + formic acid, O=CO = O=C(O)CC=Cc1ccc(F)cc1 + methane, C: reverse of the exchange of groups with methane | -9.0
- O=C(O)C(Cl)C=Cc1ccc(F)cc1 + hydrogen chloride, Cl = O=C(O)CC=Cc1ccc(F)cc1 + chlorine, ClCl: reverse of the chlorination of a saturated carbon | 25.2
- O=C(O)CC=Cc1ccc(F)cc1Cl + hydrogen chloride, Cl = O=C(O)CC=Cc1ccc(F)cc1 + chlorine, ClCl: reverse of the chlorination of the aromatic ring | 28.4
- O=[N+]([O-])C(c1ccc(Cl)cc1)C(F)(F)F + hydrogen chloride, Cl = O=[N+]([O-])C(c1ccccc1)C(F)(F)F + chlorine, ClCl: reverse of the chlorination of the aromatic ring | 28.7
- NC(c1ccccc1)C(F)(F)F + 2 water, O = O=[N+]([O-])C(c1ccccc1)C(F)(F)F + 3 hydrogen, [H][H]: reverse of the reduction of the nitro group with hydrogen | 111.9
- toluene, Cc1ccccc1 + O=[N+]([O-])CC(F)(F)F = O=[N+]([O-])C(c1ccccc1)C(F)(F)F + methane, C: reverse of the exchange of groups with methane | -3.8
- O=[N+]([O-])c1ccccc1C([N+](=O)[O-])C(F)(F)F + water, O = O=[N+]([O-])C(c1ccccc1)C(F)(F)F + nitric acid, O[N+](=O)[O-]: reverse of the nitration of the aromatic ring with nitric acid | 24.1
- O=[N+]([O-])c1cccc(C([N+](=O)[O-])C(F)(F)F)c1 + water, O = O=[N+]([O-])C(c1ccccc1)C(F)(F)F + nitric acid, O[N+](=O)[O-]: reverse of the nitration of the aromatic ring with nitric acid | 28.3
- O=[N+]([O-])C(c1ccccc1Cl)C(F)(F)F + hydrogen chloride, Cl = O=[N+]([O-])C(c1ccccc1)C(F)(F)F + chlorine, ClCl: reverse of the chlorination of the aromatic ring | 26.8
- O=[N+]([O-])C(Cl)(c1ccccc1)C(F)(F)F + hydrogen chloride, Cl = O=[N+]([O-])C(c1ccccc1)C(F)(F)F + chlorine, ClCl: reverse of the chlorination of a saturated carbon | 19.3
- CC(F)(F)F + O=[N+]([O-])Cc1ccccc1 = O=[N+]([O-])C(c1ccccc1)C(F)(F)F + methane, C: reverse of the exchange of groups with methane | 6.2
- C=Cc1oc2cc(CO)ccc2c1[N+](=O)[O-] + water, O = C=Cc1cc2ccc(CO)cc2o1 + nitric acid, O[N+](=O)[O-]: reverse of the nitration of the aromatic ring with nitric acid | 27.4
- OCc1ccc2cc(CCBr)oc2c1 = C=Cc1cc2ccc(CO)cc2o1 + hydrogen bromide, Br: reverse of the addition of hydrogen bromide to the C=C bond | 13.6
- OCc1ccc2cc(CCCl)oc2c1 = C=Cc1cc2ccc(CO)cc2o1 + hydrogen chloride, Cl: reverse of the addition of hydrogen chloride to the C=C bond | 11.4
- OCc1ccc2cc(C3CC=CCC3)oc2c1 = C=Cc1cc2ccc(CO)cc2o1 + 1,3-butadiene, C=CC=C: reverse of the Diels-Alder reaction with 1,3-butadiene | 36.9
- C=Cc1cc2ccc(CO)c(Cl)c2o1 + hydrogen chloride, Cl = C=Cc1cc2ccc(CO)cc2o1 + chlorine, ClCl: reverse of the chlorination of the aromatic ring | 28.1
- C=Cc1cc2ccc(CO)c([N+](=O)[O-])c2o1 + water, O = C=Cc1cc2ccc(CO)cc2o1 + nitric acid, O[N+](=O)[O-]: reverse of the nitration of the aromatic ring with nitric acid | 25.9
- OCc1ccc2cc(C(Br)CBr)oc2c1 = C=Cc1cc2ccc(CO)cc2o1 + bromine, BrBr: reverse of the addition of bromine to the C=C bond | 24.4
- C=Cc1cc2cc(Cl)c(CO)cc2o1 + hydrogen chloride, Cl = C=Cc1cc2ccc(CO)cc2o1 + chlorine, ClCl: reverse of the chlorination of the aromatic ring | 29.3